Conformers of C[S@@](=O)CC(=O)O/N=C/C(=O)O, computed (gas phase, atoms numbered as in the SMILES, hydrogens last, ±0.4 kJ/mol):

| conformer | shape | energy above the lowest (kJ/mol) |
| --- | --- | --- |
| 1 | C1-S2-C4-C5 -22°; S2-C4-C5-O6 104°; C4-C5-O7-N8 9°; C5-O7-N8-C9 175°; N8-C9-C10-O11 -165°; hydrogen bond O12-H···O3 1.79 Å | 0.00 |
| 2 | C1-S2-C4-C5 -65°; S2-C4-C5-O6 85°; C4-C5-O7-N8 176°; C5-O7-N8-C9 -172°; N8-C9-C10-O11 178°; hydrogen bond O12-H···N8 2.08 Å | 9.10 |
| 3 | C1-S2-C4-C5 76°; S2-C4-C5-O6 -80°; C4-C5-O7-N8 -177°; C5-O7-N8-C9 180°; N8-C9-C10-O11 -180°; hydrogen bond O12-H···N8 2.09 Å | 11.66 |